**Computed reaction thermochemistry (gas phase, 298.15 K, from a machine-learned potential, ±4 kJ/mol)**

reaction: type | heat of reaction (kJ/mol)
Cc1cccc(NCc2ccccc2)c1 + C -> CNc1cccc(C)c1 + Cc1ccccc1: exchange of groups with methane | 18
Cc1cccc(NCc2ccccc2)c1 + O[N+](=O)[O-] -> Cc1cccc(NCc2ccccc2)c1[N+](=O)[O-] + O: nitration of the aromatic ring with nitric acid | -126
ClCNc1cccc(-c2ccccc2)c1 + ClCl -> ClCNc1cccc(-c2ccccc2Cl)c1 + Cl: chlorination of the aromatic ring | -116
ClCNc1cccc(-c2ccccc2)c1 + O[N+](=O)[O-] -> O=[N+]([O-])c1cc(NCCl)cc(-c2ccccc2)c1 + O: nitration of the aromatic ring with nitric acid | -128
ClCNc1cccc(Br)c1 + O -> OCNc1cccc(Br)c1 + Cl: exchange of chlorine for hydroxyl | 17
ClCNc1cccc(Br)c1 + O[N+](=O)[O-] -> O=[N+]([O-])c1c(Br)cccc1NCCl + O: nitration of the aromatic ring with nitric acid | -100
ClCNc1cccc(Cc2ccccc2)c1 + O[N+](=O)[O-] -> O=[N+]([O-])c1ccc(Cc2cccc(NCCl)c2)cc1 + O: nitration of the aromatic ring with nitric acid | -130
ClCNc1cccc(Cc2ccccc2)c1 + ClCl -> ClCNc1cccc(Cc2ccccc2Cl)c1 + Cl: chlorination of the aromatic ring | -124
ClCNc1cccc(Cl)c1 + ClCl -> ClCNc1cc(Cl)ccc1Cl + Cl: chlorination of the aromatic ring | -124
ClCNc1cccc(Cl)c1 + O[N+](=O)[O-] -> O=[N+]([O-])c1cc(Cl)cc(NCCl)c1 + O: nitration of the aromatic ring with nitric acid | -122
Clc1cccc(NCBr)c1 + ClCl -> Clc1ccc(NCBr)cc1Cl + Cl: chlorination of the aromatic ring | -112
Clc1cccc(NCBr)c1 + ClCl -> Clc1cccc(NCBr)c1Cl + Cl: chlorination of the aromatic ring | -117
Clc1cccc(NCCc2ccccc2)c1 + C -> CCc1ccccc1 + CNc1cccc(Cl)c1: exchange of groups with methane | 25
Clc1cccc(NCCc2ccccc2)c1 + O[N+](=O)[O-] -> O=[N+]([O-])c1ccccc1CCNc1cccc(Cl)c1 + O: nitration of the aromatic ring with nitric acid | -118
Clc1cccc(NCc2ccccc2)c1 + ClCl -> Clc1ccc(Cl)c(NCc2ccccc2)c1 + Cl: chlorination of the aromatic ring | -127
Clc1cccc(NCc2ccccc2)c1 + ClCl -> Clc1cccc(NCc2ccccc2Cl)c1 + Cl: chlorination of the aromatic ring | -125
FC(F)(F)CNc1cccc(C(F)(F)F)c1 + C -> Cc1cccc(NCC(F)(F)F)c1 + FC(F)F: exchange of groups with methane | 23
FC(F)(F)CNc1cccc(C(F)(F)F)c1 + C -> CC(F)(F)F + CNc1cccc(C(F)(F)F)c1: exchange of groups with methane | -2
FC(F)(F)CNc1cccc(Cl)c1 + O[N+](=O)[O-] -> O=[N+]([O-])c1ccc(Cl)cc1NCC(F)(F)F + O: nitration of the aromatic ring with nitric acid | -131
FC(F)(F)CNc1cccc(Cl)c1 + ClCl -> FC(F)(F)CNc1cccc(Cl)c1Cl + Cl: chlorination of the aromatic ring | -118
FC(F)(F)CNc1cccc(S)c1 + O[N+](=O)[O-] -> O=[N+]([O-])c1c(S)cccc1NCC(F)(F)F + O: nitration of the aromatic ring with nitric acid | -113
FC(F)(F)CNc1cccc(S)c1 + O[N+](=O)[O-] -> O=[N+]([O-])c1ccc(NCC(F)(F)F)cc1S + O: nitration of the aromatic ring with nitric acid | -121
FC(F)(F)c1cccc(NCC2CC2)c1 + ClCl -> FC(F)(F)c1ccc(Cl)c(NCC2CC2)c1 + Cl: chlorination of the aromatic ring | -127
FC(F)(F)c1cccc(NCC2CC2)c1 + O[N+](=O)[O-] -> O=[N+]([O-])c1cc(NCC2CC2)cc(C(F)(F)F)c1 + O: nitration of the aromatic ring with nitric acid | -124